Enthalpies of isomers, computed (isolated molecules, 298.15 K, from a machine-learned potential, ±0.9 kJ/mol)

C9H13ClO

isomer: relative enthalpy (kJ/mol)
C=C(Cl)CO/C=C\C1CCC1: 2.3
C=C(Cl)CO/C=C/C1CCC1: 0.0

C8H12O4

C#CC[C@@H](O)[C@H](O)COC(C)=O: 4.3
C#CC[C@@H](O)[C@@H](O)COC(C)=O: 0.0